# Tautomeric equilibria (calculated, gas phase, 298.15 K, ±1.7 kJ/mol)

{"tautomer_a": "CC(=O)OCCF", "tautomer_b": "C=C(O)OCCF", "delta_h_a_to_b_kj_per_mol": 109.0, "delta_g_a_to_b_kj_per_mol": 111.0, "b_at_equilibrium": "<1"}
{"tautomer_a": "CC(=O)OCC[N+](=O)[O-]", "tautomer_b": "CC(=O)OCC=[N+]([O-])O", "delta_h_a_to_b_kj_per_mol": 53.0, "delta_g_a_to_b_kj_per_mol": 52.0, "b_at_equilibrium": "<1"}
{"tautomer_a": "CC(=O)OCC[N+](=O)[O-]", "tautomer_b": "C=C(O)OCC[N+](=O)[O-]", "delta_h_a_to_b_kj_per_mol": 111.0, "delta_g_a_to_b_kj_per_mol": 112.0, "b_at_equilibrium": "<1"}
{"tautomer_a": "CC(=O)OCC[N+](=O)[O-]", "tautomer_b": "C=C(O)OCC=[N+]([O-])O", "delta_h_a_to_b_kj_per_mol": 162.0, "delta_g_a_to_b_kj_per_mol": 164.7, "b_at_equilibrium": "<1"}
{"tautomer_a": "CC(C)(C)CCC(=O)O", "tautomer_b": "CC(C)(C)CC=C(O)O", "delta_h_a_to_b_kj_per_mol": 103.6, "delta_g_a_to_b_kj_per_mol": 102.8, "b_at_equilibrium": "<1"}